# Enthalpies of isomers (computed, isolated molecules, 298.15 K)

## C15H18N6O (±4 kJ/mol)

isomer	enthalpy above the lowest of these (kJ/mol)
NC(=O)C1(/N=N/c2cnnc3ncccc23)CCCCCC1	160
CNc1ncc([C@H](COc2ccc(N)cc2)c2ncc[nH]2)[nH]1	0
CC(C)c1nccc2nnnc(/C=N/[C@]34NCCC[C@H]3O4)c12	303

## C10H15F2NO (±1 kJ/mol)

isomer	enthalpy above the lowest of these (kJ/mol)
C=C[C@@H](C[C@@H](C=C)C(F)F)NC(C)=O	3
C=C[C@H](C[C@@H](C=C)C(F)F)NC(C)=O	0

## C5H6ClFO (±0.8 kJ/mol)

isomer	enthalpy above the lowest of these (kJ/mol)
O=C(/C=C/CF)CCl	0
O=C(/C=C\CF)CCl	2

## C6H6BrN (±0.8 kJ/mol)

isomer	enthalpy above the lowest of these (kJ/mol)
N#C/C=C/[C@H]1C[C@@H]1Br	3
N#C/C=C\[C@H]1C[C@@H]1Br	4
N#C/C=C\[C@H]1C[C@H]1Br	5
N#C/C=C/[C@H]1C[C@H]1Br	0